## Electron affinities of radicals, computed (gas phase, 298.15 K, ±0.019 eV)

radical: anion | electron affinity (eV)
[NH]c1c[nH]c(O)n1: [NH-]c1c[nH]c(O)n1 | 0.889
Nc1c[nH]c([O])n1: Nc1c[nH]c([O-])n1 | 1.693
NC1=C[N]C(O)=N1: Nc1c[n-]c(O)n1 | 1.753